Enthalpies of isomers (computed, gas phase, 298.15 K)

**C10H12O4 (±0.6 kcal/mol)**

isomer,enthalpy above the lowest of these (kcal/mol)
C=C[C@@H](OC(C)=O)OC(=O)CC#CC,31.4
COc1ccc([C@@H](O)[C@@H](O)C=O)cc1,12.5
CC(=O)OC[C@@H](CC=O)c1ccco1,6.7
COc1ccc(CC(O)(O)C=O)cc1,5.9
COc1cc(CO)ccc1OC(C)=O,2.7
CC(=O)Oc1cccc(OCCO)c1,0.0

**C10H16N2S (±0.2 kcal/mol)**

isomer,enthalpy above the lowest of these (kcal/mol)
CN(C)CN(C)/C=C\c1cccs1,4.9
CN(C)CN(C)/C=C/c1cccs1,0.0

**C4H10NOP (±0.17 kcal/mol)**

isomer,enthalpy above the lowest of these (kcal/mol)
C/[N+]([O-])=C\P(C)C,2.4
C/[N+]([O-])=C/P(C)C,0.0